**Bonds broken and formed (computed, gas phase, 298.15 K, bond dissociation enthalpies in kJ/mol, from a machine-learned potential, ±2 kJ/mol)**

CC(=O)c1cc(C(C)(C)C)on1 + chlorine, ClCl -> CC(=O)c1cc(C(C)(C)CCl)on1 + hydrogen chloride, Cl: ΔH -115.9 kJ/mol
  broken: C-H in CC(=O)c1cc(C(C)(C)C)on1 431.3, Cl-Cl in chlorine, ClCl 242.0
  formed: C-Cl in CC(=O)c1cc(C(C)(C)CCl)on1 358.1, H-Cl in hydrogen chloride, Cl 431.1